# Enthalpies of isomers, calculated (isolated molecules, 298.15 K, from a machine-learned potential, ±0.7 kcal/mol)

## C16H28

isomer: relative enthalpy (kcal/mol)
C1CC[C@H]2CC[C@H]3CCCC[C@@H]3C[C@@H]2CC1: 0.0
C1CC[C@H]2CCC[C@@H]3CCCC[C@H]3[C@H]2CC1: 2.5

## C10H14N2OS

CSc1cc(C(N)=O)cc(C(C)C)n1: 0.0
CC(=O)Nc1cc(S)nc(C(C)C)c1: 0.4
CSc1nc(C(C)=O)cc(C(C)C)n1: 12.1
C=Cc1nsc(CC(=O)C(C)(C)C)n1: 23.8
c1cc(OC[C@H]2CNCSC2)ccn1: 34.5
C#C[C@H]1CC[C@]2(O)N[C@H]3N[C@H]3[C@@H]2SC1: 78.1

## C14H21N3S

c1nc2c(s1)N(C[C@H]1CC[C@@H]3CCC[C@@H]31)CNC2: 0.0
NC[C@H]1CCC[C@H](/C=N/[C@@H]2Cc3cnsc3C2)C1: 4.9

## C6H9ClO3S

CC(=O)OCC(=O)SCCCl: 0.0
CSCC(=O)OC(=O)CCCl: 1.0
COC(=O)CC(=O)SCCCl: 2.8
COC(=O)COC(=S)CCCl: 16.6
C[S@](=O)[C@@H]1C(=O)OC[C@H]1CCl: 19.0
CS(=O)(=O)CC(=O)/C=C/CCl: 30.4
CS(=O)(=O)C/C=C\C(=O)CCl: 31.4
C[S@](=O)/C(O)=C\C(=O)CCCl: 31.5
C[S@](=O)COC(=O)/C=C/CCl: 38.1
C=CO[C@H](/C=C/Cl)S(C)(=O)=O: 55.5
C=C[C@H](O/C=C\Cl)S(C)(=O)=O: 56.0
C=C(CO/C=C\Cl)S(C)(=O)=O: 56.4